Bond dissociation enthalpies, calculated (gas phase, 298.15 K, machine-learned potential, ±2 kJ/mol)

**CC(=O)OCNC(=O)OCc1ccccc1**

{"bond": "C-O", "radicals_formed": "CC(=O)OCNC([O])=O + [CH2]c1ccccc1", "bond_dissociation_enthalpy_kj_per_mol": 324.0}
{"bond": "C-H", "radicals_formed": "CC(=O)OCNC(=O)O[CH]c1ccccc1 + [H]", "bond_dissociation_enthalpy_kj_per_mol": 361.4}
{"bond": "C-O", "radicals_formed": "CC([O])=O + [CH2]NC(=O)OCc1ccccc1", "bond_dissociation_enthalpy_kj_per_mol": 363.6}
{"bond": "C-C", "radicals_formed": "[CH3] + O=[C]OCNC(=O)OCc1ccccc1", "bond_dissociation_enthalpy_kj_per_mol": 397.1}
{"bond": "C-H", "radicals_formed": "[CH2]C(=O)OCNC(=O)OCc1ccccc1 + [H]", "bond_dissociation_enthalpy_kj_per_mol": 412.2}
{"bond": "C-H", "radicals_formed": "CC(=O)O[CH]NC(=O)OCc1ccccc1 + [H]", "bond_dissociation_enthalpy_kj_per_mol": 414.0}
{"bond": "C-N", "radicals_formed": "[CH2]OC(C)=O + [NH]C(=O)OCc1ccccc1", "bond_dissociation_enthalpy_kj_per_mol": 418.7}
{"bond": "C-O", "radicals_formed": "CC(=O)OCN[C]=O + [O]Cc1ccccc1", "bond_dissociation_enthalpy_kj_per_mol": 420.8}
{"bond": "C-O", "radicals_formed": "C[C]=O + [O]CNC(=O)OCc1ccccc1", "bond_dissociation_enthalpy_kj_per_mol": 422.4}
{"bond": "C-C", "radicals_formed": "[CH2]OC(=O)NCOC(C)=O + [c]1ccccc1", "bond_dissociation_enthalpy_kj_per_mol": 427.1}
{"bond": "C-N", "radicals_formed": "CC(=O)OC[NH] + O=[C]OCc1ccccc1", "bond_dissociation_enthalpy_kj_per_mol": 435.4}
{"bond": "N-H", "radicals_formed": "CC(=O)OC[N]C(=O)OCc1ccccc1 + [H]", "bond_dissociation_enthalpy_kj_per_mol": 467.1}
{"bond": "C-H", "radicals_formed": "CC(=O)OCNC(=O)OCc1c[c]ccc1 + [H]", "bond_dissociation_enthalpy_kj_per_mol": 471.5}
{"bond": "C-H", "radicals_formed": "CC(=O)OCNC(=O)OCc1cc[c]cc1 + [H]", "bond_dissociation_enthalpy_kj_per_mol": 471.7}
{"bond": "C-H", "radicals_formed": "CC(=O)OCNC(=O)OCc1[c]cccc1 + [H]", "bond_dissociation_enthalpy_kj_per_mol": 471.8}

**CC(=O)Oc1ccc(-c2ccccc2)nc1**

{"bond": "C-O", "radicals_formed": "C[C]=O + [O]c1ccc(-c2ccccc2)nc1", "bond_dissociation_enthalpy_kj_per_mol": 308.8}
{"bond": "C-C", "radicals_formed": "[CH3] + O=[C]Oc1ccc(-c2ccccc2)nc1", "bond_dissociation_enthalpy_kj_per_mol": 396.2}
{"bond": "C-H", "radicals_formed": "[CH2]C(=O)Oc1ccc(-c2ccccc2)nc1 + [H]", "bond_dissociation_enthalpy_kj_per_mol": 413.2}
{"bond": "C-O", "radicals_formed": "CC([O])=O + [c]1ccc(-c2ccccc2)nc1", "bond_dissociation_enthalpy_kj_per_mol": 418.4}
{"bond": "C-H", "radicals_formed": "CC(=O)Oc1[c]nc(-c2ccccc2)cc1 + [H]", "bond_dissociation_enthalpy_kj_per_mol": 450.0}
{"bond": "C-H", "radicals_formed": "CC(=O)Oc1ccc(-c2[c]cccc2)nc1 + [H]", "bond_dissociation_enthalpy_kj_per_mol": 465.9}
{"bond": "C-H", "radicals_formed": "CC(=O)Oc1c[c]c(-c2ccccc2)nc1 + [H]", "bond_dissociation_enthalpy_kj_per_mol": 466.5}
{"bond": "C-H", "radicals_formed": "CC(=O)Oc1ccc(-c2c[c]ccc2)nc1 + [H]", "bond_dissociation_enthalpy_kj_per_mol": 471.0}
{"bond": "C-H", "radicals_formed": "CC(=O)Oc1ccc(-c2cc[c]cc2)nc1 + [H]", "bond_dissociation_enthalpy_kj_per_mol": 472.4}
{"bond": "C-H", "radicals_formed": "CC(=O)Oc1[c]cc(-c2ccccc2)nc1 + [H]", "bond_dissociation_enthalpy_kj_per_mol": 473.0}
{"bond": "C-C", "radicals_formed": "CC(=O)Oc1cc[c]nc1 + [c]1ccccc1", "bond_dissociation_enthalpy_kj_per_mol": 480.3}

**CCCOCC(F)(F)F**

{"bond": "C-O", "radicals_formed": "CCC[O] + [CH2]C(F)(F)F", "bond_dissociation_enthalpy_kj_per_mol": 357.4}
{"bond": "C-O", "radicals_formed": "[CH2]CC + [O]CC(F)(F)F", "bond_dissociation_enthalpy_kj_per_mol": 364.9}
{"bond": "C-C", "radicals_formed": "[CH2]C + [CH2]OCC(F)(F)F", "bond_dissociation_enthalpy_kj_per_mol": 367.2}
{"bond": "C-C", "radicals_formed": "[CH3] + [CH2]COCC(F)(F)F", "bond_dissociation_enthalpy_kj_per_mol": 380.5}
{"bond": "C-C", "radicals_formed": "[CH2]OCCC + F[C](F)F", "bond_dissociation_enthalpy_kj_per_mol": 396.0}
{"bond": "C-H", "radicals_formed": "CCCO[CH]C(F)(F)F + [H]", "bond_dissociation_enthalpy_kj_per_mol": 400.4}
{"bond": "C-H", "radicals_formed": "CC[CH]OCC(F)(F)F + [H]", "bond_dissociation_enthalpy_kj_per_mol": 403.2}
{"bond": "C-H", "radicals_formed": "C[CH]COCC(F)(F)F + [H]", "bond_dissociation_enthalpy_kj_per_mol": 416.1}
{"bond": "C-H", "radicals_formed": "[CH2]CCOCC(F)(F)F + [H]", "bond_dissociation_enthalpy_kj_per_mol": 425.7}
{"bond": "C-F", "radicals_formed": "CCCOC[C](F)F + [F]", "bond_dissociation_enthalpy_kj_per_mol": 532.4}

**C#CC=C(CC=C)C1CC1**

{"bond": "C-H", "radicals_formed": "C#CC=C([CH]C=C)C1CC1 + [H]", "bond_dissociation_enthalpy_kj_per_mol": 321.8}
{"bond": "C-C", "radicals_formed": "C#CC=C([CH2])C1CC1 + [CH]=C", "bond_dissociation_enthalpy_kj_per_mol": 350.3}
{"bond": "C-C", "radicals_formed": "C#CC=[C]C1CC1 + [CH2]C=C", "bond_dissociation_enthalpy_kj_per_mol": 358.1}
{"bond": "C-H", "radicals_formed": "C#CC=C(CC=C)[C]1CC1 + [H]", "bond_dissociation_enthalpy_kj_per_mol": 383.1}
{"bond": "C-H", "radicals_formed": "C#C[C]=C(CC=C)C1CC1 + [H]", "bond_dissociation_enthalpy_kj_per_mol": 427.6}
{"bond": "C-H", "radicals_formed": "C#CC=C(C[C]=C)C1CC1 + [H]", "bond_dissociation_enthalpy_kj_per_mol": 452.6}
{"bond": "C-H", "radicals_formed": "C#CC=C(CC=C)C1[CH]C1 + [H]", "bond_dissociation_enthalpy_kj_per_mol": 454.2}
{"bond": "C-H", "radicals_formed": "[CH]=CCC(=CC#C)C1CC1 + [H]", "bond_dissociation_enthalpy_kj_per_mol": 465.3}
{"bond": "C-C", "radicals_formed": "C#CC=[C]CC=C + [CH]1CC1", "bond_dissociation_enthalpy_kj_per_mol": 465.4}
{"bond": "C-H", "radicals_formed": "[C]#CC=C(CC=C)C1CC1 + [H]", "bond_dissociation_enthalpy_kj_per_mol": 533.1}
{"bond": "C-C", "radicals_formed": "[C]#C + [CH]=C(CC=C)C1CC1", "bond_dissociation_enthalpy_kj_per_mol": 587.5}